# Enthalpies of isomers, computed (gas phase, 298.15 K)

## C11H9F2NO4 (±1.2 kJ/mol)

isomer	enthalpy above the lowest of these (kJ/mol)
O=C(/C=C/c1ccc([N+](=O)[O-])cc1)OCC(F)F	0.0
O=C(/C=C\c1ccc([N+](=O)[O-])cc1)OCC(F)F	19.9

## C10H12N6O3S (±4 kJ/mol)

isomer	enthalpy above the lowest of these (kJ/mol)
CNCc1c(S(N)(=O)=O)cc2nncnc2c1C(N)=O	0.0
O=S(=O)(N[C@H]1CCc2cncnc2NC1)c1cnon1	171.9
N#CC[C@H](S)O[C@@](N)(CN)Oc1nn(C#N)cc1C=O	124.5
O=S(=O)(Nc1cnnc2c1NCCCC2)c1cnon1	285.0
C#C[C@H]1CN([C@@](/C=N/O)(Nc2cn[nH]c2)[N+](=O)[O-])CS1	616.2

## C8H11NO3S (±1 kJ/mol)

isomer	enthalpy above the lowest of these (kJ/mol)
C=C/C=C(\NC(C)=O)C(=O)[S@](C)=O	0.0
C=C/C=C(/NC(C)=O)C(=O)[S@](C)=O	1.2

## C2H4BrNS2 (±0.7 kJ/mol)

isomer	enthalpy above the lowest of these (kJ/mol)
S[C@H]1N[C@]1(S)Br	0.0
S[C@H]1N[C@@]1(S)Br	2.9